**Bond dissociation enthalpy by substituent (calculated, isolated molecules, 298.15 K, ±0.4 kcal/mol)**

{"substituent": "bromo", "molecule": "FCCCCBr", "product": "FCC[CH]CBr + [H]", "bond_dissociation_enthalpy_kcal_per_mol": 96.6}
{"substituent": "methylthio", "molecule": "CSCCCCF", "product": "CSC[CH]CCF + [H]", "bond_dissociation_enthalpy_kcal_per_mol": 97.5}
{"substituent": "methylsulfonyl", "molecule": "CS(=O)(=O)CCCCF", "product": "CS(=O)(=O)C[CH]CCF + [H]", "bond_dissociation_enthalpy_kcal_per_mol": 97.7}
{"substituent": "benzyl", "molecule": "FCCCCCc1ccccc1", "product": "FCC[CH]CCc1ccccc1 + [H]", "bond_dissociation_enthalpy_kcal_per_mol": 98.6}
{"substituent": "tert-butyl", "molecule": "CC(C)(C)CCCCF", "product": "CC(C)(C)C[CH]CCF + [H]", "bond_dissociation_enthalpy_kcal_per_mol": 98.7}
{"substituent": "isopropyl", "molecule": "CC(C)CCCCF", "product": "CC(C)C[CH]CCF + [H]", "bond_dissociation_enthalpy_kcal_per_mol": 98.8}
{"substituent": "dimethylamino", "molecule": "CN(C)CCCCF", "product": "CN(C)C[CH]CCF + [H]", "bond_dissociation_enthalpy_kcal_per_mol": 98.9}
{"substituent": "H", "molecule": "CCCCF", "product": "C[CH]CCF + [H]", "bond_dissociation_enthalpy_kcal_per_mol": 98.9}
{"substituent": "ethyl", "molecule": "CCCCCCF", "product": "CCC[CH]CCF + [H]", "bond_dissociation_enthalpy_kcal_per_mol": 99.1}
{"substituent": "cyclopropyl", "molecule": "FCCCCC1CC1", "product": "FCC[CH]CC1CC1 + [H]", "bond_dissociation_enthalpy_kcal_per_mol": 99.2}
{"substituent": "aminomethyl", "molecule": "NCCCCCF", "product": "NCC[CH]CCF + [H]", "bond_dissociation_enthalpy_kcal_per_mol": 99.2}
{"substituent": "vinyl", "molecule": "C=CCCCCF", "product": "C=CC[CH]CCF + [H]", "bond_dissociation_enthalpy_kcal_per_mol": 99.5}
{"substituent": "acetamido", "molecule": "CC(=O)NCCCCF", "product": "CC(=O)NC[CH]CCF + [H]", "bond_dissociation_enthalpy_kcal_per_mol": 99.8}
{"substituent": "nitro", "molecule": "O=[N+]([O-])CCCCF", "product": "O=[N+]([O-])C[CH]CCF + [H]", "bond_dissociation_enthalpy_kcal_per_mol": 99.8}
{"substituent": "trifluoromethyl", "molecule": "FCCCCC(F)(F)F", "product": "FCC[CH]CC(F)(F)F + [H]", "bond_dissociation_enthalpy_kcal_per_mol": 100.0}
{"substituent": "acetoxy", "molecule": "CC(=O)OCCCCF", "product": "CC(=O)OC[CH]CCF + [H]", "bond_dissociation_enthalpy_kcal_per_mol": 100.2}
{"substituent": "carboxy", "molecule": "O=C(O)CCCCF", "product": "O=C(O)C[CH]CCF + [H]", "bond_dissociation_enthalpy_kcal_per_mol": 100.2}
{"substituent": "ethynyl", "molecule": "C#CCCCCF", "product": "C#CC[CH]CCF + [H]", "bond_dissociation_enthalpy_kcal_per_mol": 100.4}
{"substituent": "cyano", "molecule": "N#CCCCCF", "product": "N#CC[CH]CCF + [H]", "bond_dissociation_enthalpy_kcal_per_mol": 100.6}
{"substituent": "fluoro", "molecule": "FCCCCF", "product": "FC[CH]CCF + [H]", "bond_dissociation_enthalpy_kcal_per_mol": 100.7}